Bond strengths, computed (gas phase, 298.15 K, some bonds left out, ±2 kJ/mol)

c1ncc(C2CCC2)s1:

bond,radicals formed,bond dissociation enthalpy (kJ/mol)
C-C,[c]1cncs1 + [CH]1CCC1,463.1
C-H,[c]1ncc(C2CCC2)s1 + [H] (hydrogen atom),464.4
C-H,[c]1ncsc1C1CCC1 + [H] (hydrogen atom),478.6
C-H,c1ncc([C]2CCC2)s1 + [H] (hydrogen atom),357.7
C-H,[CH]1CCC1c1cncs1 + [H] (hydrogen atom),420.8
C-H,[CH]1CC(c2cncs2)C1 + [H] (hydrogen atom),420.7

COC(=O)C1OCC1F:

bond,radicals formed,bond dissociation enthalpy (kJ/mol)
C-O,[CH3] (methyl radical) + [O]C(=O)C1OCC1F,373.8
C-O,C[O] (methoxy radical) + O=[C]C1OCC1F,418.2
C-C,CO[C]=O + FC1[CH]OC1,362.9
C-F,COC(=O)C1[CH]CO1 + [F] (fluorine atom),481.8
C-H,[CH2]OC(=O)C1OCC1F + [H] (hydrogen atom),419.5
C-H,COC(=O)[C]1OCC1F + [H] (hydrogen atom),367.6
C-H,COC(=O)C1O[CH]C1F + [H] (hydrogen atom),404.3
C-H,COC(=O)C1OC[C]1F + [H] (hydrogen atom),427.5

CCCC(=O)NCSC:

bond,radicals formed,bond dissociation enthalpy (kJ/mol)
C-C,[CH3] (methyl radical) + [CH2]CC(=O)NCSC,377.9
C-C,[CH2]C (ethyl radical) + [CH2]C(=O)NCSC,359.4
C-C,[CH2]CC + CSCN[C]=O,369.6
C-N,CCC[C]=O + CSC[NH],405.7
C-N,CCCC([NH])=O + [CH2]SC,374.1
C-S,[CH2]NC(=O)CCC + C[S],283.5
C-S,CCCC(=O)NC[S] + [CH3] (methyl radical),314.9
C-H,[CH2]CCC(=O)NCSC + [H] (hydrogen atom),425.4
C-H,C[CH]CC(=O)NCSC + [H] (hydrogen atom),416.3
C-H,CC[CH]C(=O)NCSC + [H] (hydrogen atom),394.7
N-H,CCCC(=O)[N]CSC + [H] (hydrogen atom),450.6
C-H,CCCC(=O)N[CH]SC + [H] (hydrogen atom),385.1
C-H,[CH2]SCNC(=O)CCC + [H] (hydrogen atom),394.5

CC(=O)CCC(O)CO:

bond,radicals formed,bond dissociation enthalpy (kJ/mol)
C-C,[CH3] (methyl radical) + O=[C]CCC(O)CO,360.7
C-C,C[C]=O (acetyl radical) + [CH2]CC(O)CO,358.2
C-C,[CH2]C(C)=O + [CH2]C(O)CO,362.6
C-C,[CH2]CC(C)=O + O[CH]CO,369.8
C-O,CC(=O)CC[CH]CO + [OH] (hydroxyl radical),405.9
C-C,CC(=O)CC[CH]O + [CH2]O,350.9
C-O,[CH2]C(O)CCC(C)=O + [OH] (hydroxyl radical),406.8
C-H,[CH2]C(=O)CCC(O)CO + [H] (hydrogen atom),405.4
C-H,CC(=O)[CH]CC(O)CO + [H] (hydrogen atom),378.2
C-H,CC(=O)C[CH]C(O)CO + [H] (hydrogen atom),416.4
C-H,CC(=O)CC[C](O)CO + [H] (hydrogen atom),396.3
O-H,CC(=O)CCC([O])CO + [H] (hydrogen atom),444.8
C-H,CC(=O)CCC(O)[CH]O + [H] (hydrogen atom),397.8
O-H,CC(=O)CCC(O)C[O] + [H] (hydrogen atom),445.7

O=C(O)C=CCCO:

bond,radicals formed,bond dissociation enthalpy (kJ/mol)
C-O,O=[C]C=CCCO + [OH] (hydroxyl radical),455.5
C-C,O=[C]O + [CH]=CCCO,440.1
C-C,[CH]=CC(=O)O + [CH2]CO,434.0
C-C,[CH2]C=CC(=O)O + [CH2]O,295.9
C-O,[CH2]CC=CC(=O)O + [OH] (hydroxyl radical),397.5
O-H,[O]C(=O)C=CCCO + [H] (hydrogen atom),459.7
C-H,O=C(O)[C]=CCCO + [H] (hydrogen atom),467.4
C-H,O=C(O)C=[C]CCO + [H] (hydrogen atom),450.2
C-H,O=C(O)C=C[CH]CO + [H] (hydrogen atom),356.9
C-H,O=C(O)C=CC[CH]O + [H] (hydrogen atom),388.7
O-H,[O]CCC=CC(=O)O + [H] (hydrogen atom),443.5

CC(CCO)C(F)(F)F:

bond,radicals formed,bond dissociation enthalpy (kJ/mol)
C-C,[CH3] (methyl radical) + OCC[CH]C(F)(F)F,381.2
C-C,C[CH]C(F)(F)F + [CH2]CO,378.6
C-C,[CH2]C(C)C(F)(F)F + [CH2]O,365.5
C-O,[CH2]CC(C)C(F)(F)F + [OH] (hydroxyl radical),394.4
C-C,C[CH]CCO + F[C](F)F,418.8
C-F,CC(CCO)[C](F)F + [F] (fluorine atom),535.7
C-H,[CH2]C(CCO)C(F)(F)F + [H] (hydrogen atom),429.0
C-H,C[C](CCO)C(F)(F)F + [H] (hydrogen atom),413.7
C-H,CC([CH]CO)C(F)(F)F + [H] (hydrogen atom),419.8
C-H,CC(C[CH]O)C(F)(F)F + [H] (hydrogen atom),396.5
O-H,CC(CC[O])C(F)(F)F + [H] (hydrogen atom),441.4

O=[N+]([O-])N1C=CCC1:

bond,radicals formed,bond dissociation enthalpy (kJ/mol)
C-H,O=[N+]([O-])N1[C]=CCC1 + [H] (hydrogen atom),497.4
C-H,O=[N+]([O-])N1C=[C]CC1 + [H] (hydrogen atom),491.9
C-H,O=[N+]([O-])N1C=C[CH]C1 + [H] (hydrogen atom),341.9
C-H,O=[N+]([O-])N1[CH]CC=C1 + [H] (hydrogen atom),384.3
N-N,O=[N+][O-] + C1=C[N]CC1,131.6

C=CC=CC=CC(N)=O:

bond,radicals formed,bond dissociation enthalpy (kJ/mol)
C-C,[CH]=C (vinyl radical) + [CH]=CC=CC(N)=O,494.4
C-C,[CH]=CC=C + [CH]=CC(N)=O,498.0
C-C,[CH]=CC=CC=C + N[C]=O,422.5
C-N,C=CC=CC=C[C]=O + [NH2] (amino radical),408.8
C-H,[CH]=CC=CC=CC(N)=O + [H] (hydrogen atom),468.6
C-H,C=[C]C=CC=CC(N)=O + [H] (hydrogen atom),396.9
C-H,C=CC=[C]C=CC(N)=O + [H] (hydrogen atom),424.6
C-H,C=CC=C[C]=CC(N)=O + [H] (hydrogen atom),405.5
C-H,C=CC=CC=[C]C(N)=O + [H] (hydrogen atom),465.1
N-H,C=CC=CC=CC([NH])=O + [H] (hydrogen atom),464.5